Calculated reaction enthalpies from bond strengths (gas phase, 298.15 K, bond dissociation enthalpies in kJ/mol, from a machine-learned potential, ±2 kJ/mol)

N#CCS(N)(=O)=O + CCl -> CS(N)(=O)=O + N#CCCl
Broken: S-C in N#CCS(N)(=O)=O 261.5, C-Cl in CCl 349.7
Formed: S-C in CS(N)(=O)=O 315.8, C-Cl in N#CCCl 297.3
ΔH = 611.2 - 613.1 = -1.9 kJ/mol

O=C(O)C(CCCl)C(F)(F)F + [H][H] -> CCC(C(=O)O)C(F)(F)F + Cl
Broken: C-Cl in O=C(O)C(CCCl)C(F)(F)F 357.2, H-H in [H][H] 435.4
Formed: C-H in CCC(C(=O)O)C(F)(F)F 427.5, Cl-H in Cl 431.1
ΔH = 792.6 - 858.6 = -66.0 kJ/mol

COCOc1cccc(Br)c1 + ClCl -> Cl + COCOc1cc(Br)ccc1Cl
Broken: H-C in COCOc1cccc(Br)c1 476.7, Cl-Cl in ClCl 242.0
Formed: H-Cl in Cl 431.1, C-Cl in COCOc1cc(Br)ccc1Cl 401.7
ΔH = 718.7 - 832.8 = -114.1 kJ/mol